**Computed bond strengths (gas phase, 298.15 K, from a machine-learned potential, ±0.02 eV)**

C=CCC(=O)CN

bond: radicals formed | bond dissociation enthalpy (eV)
C-C: [CH2]C=C + NC[C]=O | 2.965
C-H: C=CCC(=O)[CH]N + [H] | 3.305
C-C: C=CC[C]=O + [CH2]N | 3.344
C-H: C=C[CH]C(=O)CN + [H] | 3.490
C-N: [CH2]C(=O)CC=C + [NH2] | 3.496
C-C: [CH]=C + [CH2]C(=O)CN | 4.092
N-H: C=CCC(=O)C[NH] + [H] | 4.354
C-H: C=[C]CC(=O)CN + [H] | 4.691
C-H: [CH]=CCC(=O)CN + [H] | 4.817

CC(C)(C)c1cccc(OCC#N)c1

C-O: CC(C)(C)c1cccc([O])c1 + [CH2]C#N | 2.362
C-C: [CH3] + C[C](C)c1cccc(OCC#N)c1 | 3.289
C-H: CC(C)(C)c1cccc(O[CH]C#N)c1 + [H] | 3.840
C-C: C[C](C)C + N#CCOc1c[c]ccc1 | 4.298
C-H: [CH2]C(C)(C)c1cccc(OCC#N)c1 + [H] | 4.420
C-O: CC(C)(C)c1c[c]ccc1 + N#CC[O] | 4.460
C-H: CC(C)(C)c1[c]c(OCC#N)ccc1 + [H] | 4.814
C-H: CC(C)(C)c1[c]ccc(OCC#N)c1 + [H] | 4.876
C-H: CC(C)(C)c1c[c]cc(OCC#N)c1 + [H] | 4.883
C-H: CC(C)(C)c1cc[c]c(OCC#N)c1 + [H] | 4.911
C-C: [CH2]Oc1cccc(C(C)(C)C)c1 + [C]#N | 4.922

CCc1ccc(B(O)O)cc1

C-C: [CH3] + [CH2]c1ccc(B(O)O)cc1 | 3.344
C-H: C[CH]c1ccc(B(O)O)cc1 + [H] | 3.855
C-H: [CH2]Cc1ccc(B(O)O)cc1 + [H] | 4.414
C-C: [CH2]C + OB(O)c1cc[c]cc1 | 4.433
C-H: CCc1c[c]c(B(O)O)cc1 + [H] | 4.772
C-H: CCc1[c]cc(B(O)O)cc1 + [H] | 4.870
O-H: CCc1ccc(B([O])O)cc1 + [H] | 4.987
C-B: CCc1cc[c]cc1 + O[B]O | 5.109
B-O: CCc1ccc([B]O)cc1 + [OH] | 6.429

CN(C)c1cccnc1Br

C-N: [CH3] + C[N]c1cccnc1Br | 3.033
C-Br: CN(C)c1[c]nccc1 + [Br] | 3.165
C-H: [CH2]N(C)c1cccnc1Br + [H] | 4.036
C-N: C[N]C + Brc1[c]cccn1 | 4.090
C-H: CN(C)c1cc[c]nc1Br + [H] | 4.723
C-H: CN(C)c1[c]ccnc1Br + [H] | 4.845
C-H: CN(C)c1c[c]cnc1Br + [H] | 4.904

CC(C)COC(=O)c1cccc(S)c1

S-H: CC(C)COC(=O)c1cccc([S])c1 + [H] | 3.505
C-S: CC(C)COC(=O)c1c[c]ccc1 + [SH] | 3.807
C-C: C[CH]C + [CH2]OC(=O)c1cccc(S)c1 | 3.836
C-C: [CH3] + C[CH]COC(=O)c1cccc(S)c1 | 3.870
C-O: [CH2]C(C)C + [O]C(=O)c1cccc(S)c1 | 3.930
C-H: C[C](C)COC(=O)c1cccc(S)c1 + [H] | 4.215
C-H: CC(C)[CH]OC(=O)c1cccc(S)c1 + [H] | 4.260
C-O: CC(C)C[O] + O=[C]c1cccc(S)c1 | 4.363
C-H: [CH2]C(C)COC(=O)c1cccc(S)c1 + [H] | 4.418
C-C: CC(C)CO[C]=O + Sc1c[c]ccc1 | 4.651
C-H: CC(C)COC(=O)c1c[c]cc(S)c1 + [H] | 4.897
C-H: CC(C)COC(=O)c1cc[c]c(S)c1 + [H] | 4.920
C-H: CC(C)COC(=O)c1[c]c(S)ccc1 + [H] | 4.933
C-H: CC(C)COC(=O)c1[c]ccc(S)c1 + [H] | 4.956

CC#Cc1cccc(C=CCO)c1

C-O: [CH2]C=Cc1cccc(C#CC)c1 + [OH] | 3.251
C-H: CC#Cc1cccc(C=C[CH]O)c1 + [H] | 3.293
C-H: [CH2]C#Cc1cccc(C=CCO)c1 + [H] | 3.831
C-C: [CH]=Cc1cccc(C#CC)c1 + [CH2]O | 4.247
C-H: CC#Cc1cccc([C]=CCO)c1 + [H] | 4.523
O-H: CC#Cc1cccc(C=CC[O])c1 + [H] | 4.585
C-H: CC#Cc1cccc(C=[C]CO)c1 + [H] | 4.747
C-H: CC#Cc1cc[c]c(C=CCO)c1 + [H] | 4.877
C-H: CC#Cc1c[c]cc(C=CCO)c1 + [H] | 4.888
C-H: CC#Cc1[c]c(C=CCO)ccc1 + [H] | 4.946
C-H: CC#Cc1[c]ccc(C=CCO)c1 + [H] | 4.950
C-C: CC#Cc1c[c]ccc1 + [CH]=CCO | 5.067
C-C: [CH3] + [C]#Cc1cccc(C=CCO)c1 | 5.358
C-C: [C]#CC + OCC=Cc1c[c]ccc1 | 6.047

C=CCC1CCOC1=O

C-C: [CH2]C=C + O=C1[CH]CCO1 | 3.072
C-H: C=C[CH]C1CCOC1=O + [H] | 3.753
C-H: C=CC[C]1CCOC1=O + [H] | 3.989
C-H: C=CCC1C[CH]OC1=O + [H] | 4.217
C-H: C=CCC1[CH]COC1=O + [H] | 4.308
C-C: [CH]=C + [CH2]C1CCOC1=O | 4.395
C-H: C=[C]CC1CCOC1=O + [H] | 4.684
C-H: [CH]=CCC1CCOC1=O + [H] | 4.816

CC(C=O)c1ccccc1

C-C: C[CH]c1ccccc1 + [CH]=O | 3.065
C-C: [CH3] + O=C[CH]c1ccccc1 | 3.137
C-H: C[C](C=O)c1ccccc1 + [H] | 3.526
C-H: CC([C]=O)c1ccccc1 + [H] | 3.906
C-C: C[CH]C=O + [c]1ccccc1 | 3.982
C-H: [CH2]C(C=O)c1ccccc1 + [H] | 4.426
C-H: CC(C=O)c1c[c]ccc1 + [H] | 4.886
C-H: CC(C=O)c1[c]cccc1 + [H] | 4.888
C-H: CC(C=O)c1cc[c]cc1 + [H] | 4.900